Tautomers (calculated, isolated molecules, 298.15 K, ±1.7 kJ/mol)

| tautomer A | tautomer B | ΔH (A to B) (kJ/mol) | ΔG (A to B) (kJ/mol) |
| --- | --- | --- | --- |
| C=CC(C)C=C(O)OC | C=CC(C)CC(=O)OC | -108 | -109 |
| CN(CN)C(O)=CCN | CN(CN)C(=O)CCN | -80 | -84 |
| CC(O)=C1CCOCN1 | CC(=O)C1CCOCN1 | -49 | -48 |
| C=C(O)C1CCOCN1 | CC(=O)C1CCOCN1 | -41 | -45 |